Proton affinities, computed (isolated molecules, 298.15 K, ±0.02 eV)

CC(C)(C)c1c(C(=O)Oc2nnco2)n[nH]c1C(F)(F)F:

| ion formed | atom | proton affinity (eV) |
| --- | --- | --- |
| CC(C)(C)c1c(C(=O)Oc2[nH+]nco2)n[nH]c1C(F)(F)F | N | 9.420 |
| CC(C)(C)c1c(C(=O)Oc2n[nH+]co2)n[nH]c1C(F)(F)F | N | 9.060 |
| CC(C)(C)c1c(C(F)(F)F)[nH][nH+]c1C(=O)Oc1nnco1 | N | 8.916 |
| CC(C)(C)c1c(C(=[OH+])Oc2nnco2)n[nH]c1C(F)(F)F | O | 8.691 |

N=C(CC(N)=O)C(N)=O:

| ion formed | atom | proton affinity (eV) |
| --- | --- | --- |
| N=C(CC(N)=O)C(N)=[OH+] | O | 9.522 |
| N=C(CC(N)=[OH+])C(N)=O | O | 9.517 |
| NC(=O)CC(=[NH2+])C(N)=O | N | 9.476 |

CSCC(=O)Nc1cccc(S)c1:

| ion formed | atom | proton affinity (eV) |
| --- | --- | --- |
| CSCC(=[OH+])Nc1cccc(S)c1 | O | 9.280 |
| CSCC(=O)Nc1cccc([SH2+])c1 | S | 8.390 |

CC(=O)C(C)=CC(N)=O:

| ion formed | atom | proton affinity (eV) |
| --- | --- | --- |
| CC(=O)C(C)=CC(N)=[OH+] | O | 9.626 |

CCCSCC=O:

| ion formed | atom | proton affinity (eV) |
| --- | --- | --- |
| CCC[SH+]CC=O | S | 8.686 |

CC1(C)CSC2NCC21:

| ion formed | atom | proton affinity (eV) |
| --- | --- | --- |
| CC1(C)CSC2[NH2+]CC21 | N | 9.842 |
| CC1(C)C[SH+]C2NCC21 | S | 9.012 |

CN=C(CB(O)O)CC(=O)O:

| ion formed | atom | proton affinity (eV) |
| --- | --- | --- |
| C[NH+]=C(CB(O)O)CC(=O)O | N | 9.949 |
| CN=C(CB(O)O)CC(O)=[OH+] | O | 8.171 |

CC(C)(C)n1nnnc1C(F)(F)F:

| ion formed | atom | proton affinity (eV) |
| --- | --- | --- |
| CC(C)(C)n1nn[nH+]c1C(F)(F)F | N | 8.906 |
| CC(C)(C)n1n[nH+]nc1C(F)(F)F | N | 8.892 |
| CC(C)(C)n1[nH+]nnc1C(F)(F)F | N | 8.308 |